**Enthalpies of isomers, calculated (isolated molecules, 298.15 K)**

**C11H14O3 (±0.6 kcal/mol)**

isomer: ΔH relative to the lowest isomer listed (kcal/mol)
CCCOC(=O)OCc1ccccc1: 0.0
CC(=O)COCOCc1ccccc1: 28.3
O=CCOCOCCc1ccccc1: 33.4
c1ccc(COCOC[C@H]2CO2)cc1: 56.3

**C8H8N8O2 (±0.8 kcal/mol)**

c1nc2n[nH]nc2nc1OCCCc1nnno1: 0.0
CC(=O)c1ncn(C(N)(N)C#Cc2nnon2)n1: 36.1

**C9H16N2 (±0.2 kcal/mol)**

C#CCCN(C)/C=C/N(C)C: 0.0
C#CCCN(C)/C=C\N(C)C: 1.9